Calculated bond dissociation enthalpy by substituent (isolated molecules, 298.15 K, ±2 kJ/mol)

substituent     molecule              product                         bond dissociation enthalpy (kJ/mol)
vinyl           C=CC=C=CCC(=C)C       [CH]=C=CC=C + [CH2]C(=C)C       251
H               C=C=CCC(=C)C          [CH]=C=C + [CH2]C(=C)C          278
methylsulfinyl  C=C(C)CC=C=CS(C)=O    [CH2]C(=C)C + [CH]=C=CS(C)=O    281
silyl           C=C(C)CC=C=C[SiH3]    [CH2]C(=C)C + [CH]=C=C[SiH3]    282
isopropenyl     C=C(C)C=C=CCC(=C)C    [CH]=C=CC(=C)C + [CH2]C(=C)C    254
acetyl          C=C(C)CC=C=CC(C)=O    [CH2]C(=C)C + [CH]=C=CC(C)=O    273
4-pyridyl       C=C(C)CC=C=Cc1ccncc1  [CH2]C(=C)C + [CH]=C=Cc1ccncc1  258

substituent      molecule               product                        bond dissociation enthalpy (kJ/mol)
methoxycarbonyl  COC(=O)C(O)C(=O)OCS    COC(=O)C([O])C(=O)OCS + [H]    467
chloro           O=C(OCS)C(O)Cl         [O]C(Cl)C(=O)OCS + [H]         465
H                O=C(CO)OCS             [O]CC(=O)OCS + [H]             458
ethynyl          C#CC(O)C(=O)OCS        C#CC([O])C(=O)OCS + [H]        468
carboxy          O=C(O)C(O)C(=O)OCS     [O]C(C(=O)O)C(=O)OCS + [H]     467
hydroxy          O=C(OCS)C(O)O          [O]C(O)C(=O)OCS + [H]          448
trifluoromethyl  O=C(OCS)C(O)C(F)(F)F   [O]C(C(=O)OCS)C(F)(F)F + [H]   474
cyano            N#CC(O)C(=O)OCS        N#CC([O])C(=O)OCS + [H]        469
benzyl           O=C(OCS)C(O)Cc1ccccc1  [O]C(Cc1ccccc1)C(=O)OCS + [H]  456
methoxy          COC(O)C(=O)OCS         COC([O])C(=O)OCS + [H]         455
aminomethyl      NCC(O)C(=O)OCS         NCC([O])C(=O)OCS + [H]         465
mercapto         O=C(OCS)C(O)S          [O]C(S)C(=O)OCS + [H]          446

substituent      molecule              product                        bond dissociation enthalpy (kJ/mol)
trifluoromethyl  FN1CCC(C(F)(F)F)CC1   FN1[CH]CC(C(F)(F)F)CC1 + [H]   403
H                FN1CCCCC1             FN1[CH]CCCC1 + [H]             403
aminomethyl      NCC1CCN(F)CC1         NCC1C[CH]N(F)CC1 + [H]         397
formyl           O=CC1CCN(F)CC1        O=CC1C[CH]N(F)CC1 + [H]        403
methoxy          COC1CCN(F)CC1         COC1C[CH]N(F)CC1 + [H]         402
tert-butyl       CC(C)(C)C1CCN(F)CC1   CC(C)(C)C1C[CH]N(F)CC1 + [H]   402
chloro           FN1CCC(Cl)CC1         FN1[CH]CC(Cl)CC1 + [H]         406
benzyl           FN1CCC(Cc2ccccc2)CC1  FN1[CH]CC(Cc2ccccc2)CC1 + [H]  402
carboxy          O=C(O)C1CCN(F)CC1     O=C(O)C1C[CH]N(F)CC1 + [H]     403
bromo            FN1CCC(Br)CC1         FN1[CH]CC(Br)CC1 + [H]         403
methylthio       CSC1CCN(F)CC1         CSC1C[CH]N(F)CC1 + [H]         402
ethyl            CCC1CCN(F)CC1         CCC1C[CH]N(F)CC1 + [H]         402